**Bonds broken and formed (computed, isolated molecules, 298.15 K, bond dissociation enthalpies in kcal/mol, machine-learned potential, ±0.5 kcal/mol)**

NCc1cnccc1[N+](=O)[O-] + Br (hydrogen bromide) -> O=[N+]([O-])c1ccncc1Br + CN (methylamine): ΔH 13.9 kcal/mol
  broken: C-C in NCc1cnccc1[N+](=O)[O-] 97.8, Br-H in Br (hydrogen bromide) 87.2
  formed: C-Br in O=[N+]([O-])c1ccncc1Br 78.4, C-H in CN (methylamine) 92.7